## Proton affinities, calculated (gas phase, 298.15 K, from a machine-learned potential, ±2 kJ/mol)

### NC(=O)c1cccc(NC(=O)CF)c1

| ion formed | atom | proton affinity (kJ/mol) |
| --- | --- | --- |
| NC(=[OH+])c1cccc(NC(=O)CF)c1 | O | 901 |
| NC(=O)c1cccc(NC(=[OH+])CF)c1 | O | 865 |

### CP(C)OC1CCSC1

| ion formed | atom | proton affinity (kJ/mol) |
| --- | --- | --- |
| C[PH+](C)OC1CCSC1 | P | 961 |
| CP(C)OC1CC[SH+]C1 | S | 866 |
| CP(C)[OH+]C1CCSC1 | O | 849 |

### C#Cc1nnon1

| ion formed | atom | proton affinity (kJ/mol) |
| --- | --- | --- |
| C#Cc1non[nH+]1 | N | 738 |
| C#Cc1nno[nH+]1 | N | 728 |
| C#Cc1n[nH+]on1 | N | 695 |

### CN1CCN(F)CC1

| ion formed | atom | proton affinity (kJ/mol) |
| --- | --- | --- |
| C[NH+]1CCN(F)CC1 | N | 933 |
| CN1CC[NH+](F)CC1 | N | 881 |

### CSc1cc(CO)c(C(C)(C)C)o1

| ion formed | atom | proton affinity (kJ/mol) |
| --- | --- | --- |
| C[SH+]c1cc(CO)c(C(C)(C)C)o1 | S | 848 |
| CSc1cc(C[OH2+])c(C(C)(C)C)o1 | O | 820 |

### COCCC(O)c1ccc(C#N)cc1

| ion formed | atom | proton affinity (kJ/mol) |
| --- | --- | --- |
| C[OH+]CCC(O)c1ccc(C#N)cc1 | O | 858 |
| COCCC(O)c1ccc(C#[NH+])cc1 | N | 836 |

### CC(=O)OC(CS)c1ccccc1

| ion formed | atom | proton affinity (kJ/mol) |
| --- | --- | --- |
| CC(=[OH+])OC(CS)c1ccccc1 | O | 851 |
| CC(=O)OC(C[SH2+])c1ccccc1 | S | 819 |
| CC(=O)[OH+]C(CS)c1ccccc1 | O | 793 |

### C#Cc1cc(CO)no1

| ion formed | atom | proton affinity (kJ/mol) |
| --- | --- | --- |
| C#Cc1cc(CO)[nH+]o1 | N | 881 |
| C#Cc1cc(C[OH2+])no1 | O | 790 |

### CC(=O)c1ccc2nc(C=O)[nH]c2c1

| ion formed | atom | proton affinity (kJ/mol) |
| --- | --- | --- |
| CC(=O)c1ccc2[nH+]c(C=O)[nH]c2c1 | N | 903 |
| CC(=[OH+])c1ccc2nc(C=O)[nH]c2c1 | O | 863 |
| CC(=O)c1ccc2nc(C=[OH+])[nH]c2c1 | O | 825 |

### CC(=O)Nc1ccc(F)c(Br)c1

| ion formed | atom | proton affinity (kJ/mol) |
| --- | --- | --- |
| CC(=[OH+])Nc1ccc(F)c(Br)c1 | O | 868 |

### C=Cc1cccc(C(=O)NCNC(C)=O)c1

| ion formed | atom | proton affinity (kJ/mol) |
| --- | --- | --- |
| C=Cc1cccc(C(=O)NCNC(C)=[OH+])c1 | O | 950 |
| C=Cc1cccc(C(=[OH+])NCNC(C)=O)c1 | O | 915 |